**Tautomeric equilibria, computed (isolated molecules, 298.15 K, ±0.4 kcal/mol)**

tautomer A               tautomer B               ΔH (A to B) (kcal/mol)  ΔG (A to B) (kcal/mol)  B at equilibrium (%)
COCC(O)C=[N+]([O-])O     COCC(O)C[N+](=O)[O-]     -12.8                   -12.6                   >99
COCC=C(O)CO              COCCC(O)C=O              -8.2                    -8.2                    >99
COCCC(=O)CO              COCCC(O)C=O              2.5                     3.0                     <1
COCCC(O)=CO              COCCC(O)C=O              -4.7                    -4.8                    >99
CS(=O)C(O)CC=C(O)O       CS(=O)C(O)CCC(=O)O       -22.9                   -23.3                   >99
CSCC(O)C=C(O)O           CSCC(O)CC(=O)O           -23.3                   -23.5                   >99
NC(=O)C(O)C=[N+]([O-])O  NC(=O)C(O)C[N+](=O)[O-]  -9.8                    -10.4                   >99
NC(O)C(O)=C=[N+]([O-])O  NC(=O)C(O)C[N+](=O)[O-]  -65.3                   -64.4                   >99
NC(O)C(O)=C[N+](=O)[O-]  NC(=O)C(O)C[N+](=O)[O-]  -20.2                   -21.0                   >99
N=C(O)C(O)C=[N+]([O-])O  NC(=O)C(O)C[N+](=O)[O-]  -22.6                   -23.7                   >99
NC(O)=CC(N)O             NC(=O)CC(N)O             -22.2                   -22.4                   >99
N=C(O)CC(N)O             NC(=O)CC(N)O             -13.2                   -13.7                   >99
N=C(O)CC(O)F             NC(=O)CC(O)F             -14.1                   -14.3                   >99
NC(O)=CC(O)F             NC(=O)CC(O)F             -22.9                   -22.8                   >99
N=C(O)CC(O)c1ccc(F)cc1   NC(=O)CC(O)c1ccc(F)cc1   -14.1                   -14.5                   >99
NC(O)=CC(O)c1ccc(F)cc1   NC(=O)CC(O)c1ccc(F)cc1   -23.2                   -23.7                   >99